Relaxed molecules, calculated positions (Å). Atoms in no particular order

atom x y z
H1 -2.215 -1.300 -1.477
H2 1.624 0.512 0.130
H3 1.431 3.902 2.548
C4 1.453 2.997 3.162
H5 0.414 2.598 0.818
O6 1.564 1.844 2.360
H7 -1.332 -0.357 -2.695
C8 -1.262 -1.183 -1.989
H9 -0.470 1.676 2.033
O10 -0.242 -0.885 -1.017
C11 -0.848 -2.462 -2.667
C12 -0.430 0.247 -0.319
H13 2.321 3.026 3.813
H14 -1.579 -2.679 -3.446
H15 0.738 -0.401 1.328
H16 0.545 2.967 3.771
C17 0.472 1.727 1.477
O18 -1.372 0.981 -0.485
H19 -0.606 -4.427 -2.157
H20 0.120 -2.303 -3.156
N21 -0.852 -3.558 -1.705
H22 -0.152 -3.387 -0.996
C23 0.678 0.466 0.670

Bonds of each atom but hydrogen, with their lengths:
C4: H3 1.094, O6 1.409, H13 1.085, H16 1.094
O6: C4 1.409, C17 1.409
C8: H1 1.088, H7 1.089, O10 1.440, C11 1.506
O10: C8 1.440, C12 1.343
C11: C8 1.506, H14 1.090, H20 1.096, N21 1.458
C12: O10 1.343, O18 1.206, C23 1.501
C17: H5 1.094, O6 1.409, H9 1.095, C23 1.511
O18: C12 1.206
N21: C11 1.458, H19 1.010, H22 1.011
C23: H2 1.090, C12 1.501, H15 1.090, C17 1.511

Double bond: C12=O18

SMILES: COCCC(=O)OCCN

Atoms in the order of the SMILES: C4, O6, C17, C23, C12, O18, O10, C8, C11, N21

---

atom x y z
C1 0.055 1.224 1.108
H2 -0.796 -0.016 2.750
C3 1.615 0.589 -1.249
C4 -1.824 -1.556 -0.569
C5 -0.125 2.055 2.358
H6 -2.654 -0.933 -0.248
O7 -0.908 -0.725 -1.241
C8 1.253 0.379 1.042
H9 -2.200 -2.345 -1.226
H10 -2.016 1.008 1.864
O11 1.774 1.754 -1.529
H12 -1.362 -2.020 0.309
H13 0.650 1.994 3.108
H14 -0.558 3.034 2.227
H15 0.776 0.079 -3.117
N16 1.931 0.063 0.014
C17 -0.986 0.858 2.143
H18 2.097 -0.975 -2.595
H19 -0.297 1.639 0.177
H20 -0.090 -2.167 -2.474
H21 0.665 -2.007 -0.877
H22 1.590 -0.030 1.996
C23 0.213 -1.450 -1.704
C24 1.197 -0.450 -2.267

Bonds of each atom but hydrogen, with their lengths:
C1: C5 1.512, C8 1.468, C17 1.513, H19 1.078
C3: O11 1.209, N16 1.404, C24 1.513
C4: H6 1.086, O7 1.408, H9 1.093, H12 1.095
C5: C1 1.512, H13 1.080, H14 1.078, C17 1.490
O7: C4 1.408, C23 1.413
C8: C1 1.468, N16 1.271, H22 1.091
O11: C3 1.209
N16: C3 1.404, C8 1.271
C17: C1 1.513, H2 1.081, C5 1.490, H10 1.078
C23: O7 1.413, H20 1.095, H21 1.095, C24 1.512
C24: C3 1.513, H15 1.086, H18 1.092, C23 1.512

Double bonds: C3=O11, C8=N16

SMILES: COCCC(=O)/N=C\C1CC1

Atoms in the order of the SMILES: C4, O7, C23, C24, C3, O11, N16, C8, C1, C17, C5

---

atom x y z
H1 -1.880 -0.709 -0.428
H2 2.073 -2.435 -1.329
C3 1.336 -3.010 -0.772
H4 -0.560 2.491 2.172
C5 -1.042 -0.082 -0.719
H6 0.998 3.143 1.598
H7 0.907 -0.540 -1.316
O8 -0.895 -2.750 0.038
C9 0.419 2.237 1.767
Si10 1.328 1.169 3.028
O11 1.057 1.583 -0.451
H12 1.506 1.954 4.263
H13 2.645 0.792 2.485
O14 -0.827 0.746 0.461
C15 -1.390 0.758 -1.907
H16 -3.397 0.128 -2.016
C17 0.270 1.521 0.467
H18 0.545 -0.045 3.315
C19 0.063 -2.245 -0.513
H20 1.089 -3.915 -1.320
H21 1.760 -3.305 0.186
N22 0.063 -0.949 -0.957
H23 -2.855 1.343 -3.299
C24 -2.611 0.744 -2.435
H25 -0.604 1.375 -2.322

Bonds of each atom but hydrogen, with their lengths:
C3: H2 1.088, C19 1.508, H20 1.086, H21 1.088
C5: H1 1.086, O14 1.457, C15 1.496, N22 1.425
O8: C19 1.215
C9: H4 1.089, H6 1.088, Si10 1.886, C17 1.492
Si10: C9 1.886, H12 1.474, H13 1.474, H18 1.473
O11: C17 1.211
O14: C5 1.457, C17 1.343
C15: C5 1.496, C24 1.330, H25 1.082
C17: C9 1.492, O11 1.211, O14 1.343
C19: C3 1.508, O8 1.215, N22 1.370
N22: C5 1.425, H7 1.004, C19 1.370
C24: C15 1.330, H16 1.083, H23 1.079

Double bonds: O8=C19, O11=C17, C15=C24

SMILES: C=C[C@@H](NC(C)=O)OC(=O)C[SiH3]

Atoms in the order of the SMILES: C24, C15, C5, N22, C19, C3, O8, O14, C17, O11, C9, Si10

---

atom x y z
H1 -2.276 0.754 -0.701
C2 -0.073 -0.899 5.302
C3 -0.366 0.652 -1.663
C4 -0.469 1.409 -2.830
C5 0.293 1.104 -3.949
C6 -0.107 -0.887 2.977
H7 -1.149 2.249 -2.867
C8 1.290 -0.738 -2.747
C9 0.519 -0.421 -1.632
H10 1.978 -1.570 -2.722
O11 0.504 -1.925 2.958
O12 -0.471 -0.242 4.091
H13 1.009 -0.996 5.339
H14 -0.522 -1.886 5.360
H15 0.616 -1.012 -0.733
C16 -0.537 -0.177 1.793
H17 0.215 1.691 -4.853
C18 -1.239 1.018 -0.481
H19 -0.431 -0.263 6.104
H20 -1.222 2.099 -0.338
C21 1.170 0.027 -3.896
C22 -0.860 0.371 0.769
Cl23 2.129 -0.357 -5.284

Bonds of each atom but hydrogen, with their lengths:
C2: O12 1.434, H13 1.087, H14 1.086, H19 1.084
C3: C4 1.395, C9 1.391, C18 1.514
C4: C3 1.395, C5 1.388, H7 1.081
C5: C4 1.388, H17 1.081, C21 1.390
C6: O11 1.205, O12 1.338, C16 1.446
C8: C9 1.392, H10 1.080, C21 1.386
C9: C3 1.391, C8 1.392, H15 1.080
O11: C6 1.205
O12: C2 1.434, C6 1.338
C16: C6 1.446, C22 1.205
C18: H1 1.092, C3 1.514, H20 1.091, C22 1.458
C21: C5 1.390, C8 1.386, Cl23 1.730
C22: C16 1.205, C18 1.458
Cl23: C21 1.730

Double bond: C6=O11
Triple bond: C16#C22
Aromatic bonds: C3:C4, C3:C9, C4:C5, C5:C21, C8:C9, C8:C21

SMILES: COC(=O)C#CCc1ccc(Cl)cc1

Atoms in the order of the SMILES: C2, O12, C6, O11, C16, C22, C18, C3, C9, C8, C21, Cl23, C5, C4